# Bonds broken and formed, calculated (gas phase, 298.15 K, bond dissociation enthalpies in kJ/mol, from a machine-learned potential, ±2 kJ/mol)

O=C(CCO)C(=O)c1ccc(C(F)(F)F)cc1 + methane (C) → CC(=O)c1ccc(C(F)(F)F)cc1 + O=CCCO: ΔH 9.5 kJ/mol
  broken: C-C in O=C(CCO)C(=O)c1ccc(C(F)(F)F)cc1 306.2, C-H in methane (C) 438.0
  formed: C-C in CC(=O)c1ccc(C(F)(F)F)cc1 358.1, C-H in O=CCCO 376.6

NC(C[N+](=O)[O-])C(F)F + hydrogen ([H][H]) → NC(CF)C[N+](=O)[O-] + hydrogen fluoride (F): ΔH -46.9 kJ/mol
  broken: C-F in NC(C[N+](=O)[O-])C(F)F 508.7, H-H in hydrogen ([H][H]) 435.4
  formed: C-H in NC(CF)C[N+](=O)[O-] 420.7, F-H in hydrogen fluoride (F) 570.3

COC(=O)C(Br)CO + chlorine (ClCl) → OCC(Cl)Br + COC(=O)Cl: ΔH -76.2 kJ/mol
  broken: C-C in COC(=O)C(Br)CO 383.1, Cl-Cl in chlorine (ClCl) 242.0
  formed: C-Cl in OCC(Cl)Br 341.6, C-Cl in COC(=O)Cl 359.7

2-vinylthiophene (C=Cc1cccs1) + methane (C) → 2-methylthiophene (Cc1cccs1) + ethylene (C=C): ΔH 33.1 kJ/mol
  broken: C-C in 2-vinylthiophene (C=Cc1cccs1) 510.2, C-H in methane (C) 438.0
  formed: C-C in 2-methylthiophene (Cc1cccs1) 453.0, C-H in ethylene (C=C) 462.1